## Calculated reaction energies (gas phase, 298.15 K, machine-learned potential, ±0.02 eV)

{"reaction": "CCCCNC(C)=O + water, O = acetic acid, CC(=O)O + CCCCN", "reaction_enthalpy_ev": 0.271, "delta_g_ev": 0.198, "log10_k": -3.3}
{"reaction": "CCCCNC(C)=O + methane, C = ethane, CC + CCCNC(C)=O", "reaction_enthalpy_ev": 0.117, "delta_g_ev": 0.051, "log10_k": -0.9}